Computed positions (Å), relaxed positions (Å), forces (eV/Å, ±0.009) and work on the way back, half of force times distance (eV), a distorted molecule. Atoms in the order of the SMILES, hydrogens last

C=C(O)CO/C=C/NC(C)=O:

Positions:
C1 -0.85 3.07 3.06
C2 -0.47 1.80 2.92
O3 -0.21 1.01 4.00
C4 -0.38 1.11 1.60
O5 0.80 0.30 1.63
C6 1.02 -0.47 0.53
C7 0.26 -0.50 -0.57
N8 0.58 -1.32 -1.66
C9 -0.20 -1.33 -2.79
C10 0.25 -2.29 -3.87
O11 -1.18 -0.63 -2.91
H12 -1.06 3.66 2.19
H13 -0.96 3.51 4.04
H14 0.31 0.26 3.70
H15 -1.25 0.46 1.45
H16 -0.32 1.83 0.79
H17 1.91 -1.07 0.65
H18 -0.89 0.27 -0.77
H19 1.38 -1.91 -1.62
H20 0.20 -1.77 -4.82
H21 1.25 -2.68 -3.71
H22 -0.45 -3.12 -3.90

Relaxed positions:
C1 -0.85 3.07 3.06
C2 -0.47 1.80 2.92
O3 -0.21 1.01 4.00
C4 -0.38 1.11 1.60
O5 0.80 0.30 1.63
C6 1.02 -0.47 0.53
C7 0.26 -0.50 -0.57
N8 0.58 -1.32 -1.66
C9 -0.20 -1.33 -2.79
C10 0.25 -2.29 -3.87
O11 -1.18 -0.63 -2.91
H12 -1.06 3.66 2.19
H13 -0.96 3.51 4.04
H14 0.31 0.26 3.70
H15 -1.25 0.46 1.45
H16 -0.32 1.83 0.79
H17 1.91 -1.07 0.65
H18 -0.62 0.10 -0.73
H19 1.38 -1.91 -1.62
H20 0.20 -1.77 -4.82
H21 1.25 -2.68 -3.71
H22 -0.45 -3.12 -3.90

Forces:
C1 0.01 -0.02 -0.02
C2 0.04 -0.02 0.03
O3 -0.02 0.02 -0.01
C4 -0.01 0.02 0.07
O5 -0.01 0.05 0.05
C6 -0.28 0.19 -0.06
C7 -3.47 2.34 -0.59
N8 -0.35 0.30 0.08
C9 -0.10 0.05 -0.07
C10 -0.07 0.00 -0.03
O11 0.01 -0.07 -0.09
H12 -0.01 0.01 0.00
H13 0.00 0.01 0.02
H14 0.00 -0.01 0.00
H15 0.01 0.02 0.00
H16 -0.01 0.00 0.02
H17 0.01 -0.03 -0.03
H18 4.13 -2.85 0.55
H19 0.05 -0.02 0.04
H20 0.01 -0.01 0.03
H21 0.04 -0.01 0.02
H22 0.02 0.02 0.00

Work:
C1 0.00
C2 0.00
O3 0.00
C4 0.00
O5 0.00
C6 0.00
C7 0.00
N8 0.00
C9 0.00
C10 0.00
O11 0.00
H12 0.00
H13 0.00
H14 0.00
H15 0.00
H16 0.00
H17 0.00
H18 0.81
H19 0.00
H20 0.00
H21 0.00
H22 0.00

Sum of the work: 0.81 eV. Energy above the relaxed shape: 1.09 eV